Bonds broken and formed (computed, gas phase, 298.15 K, bond dissociation enthalpies in kcal/mol, ±0.6 kcal/mol)

CC(=O)c1nc2ccc(F)cc2[nH]1 + CCl → CC(C)=O + Fc1ccc2nc(Cl)[nH]c2c1: ΔH 6.0 kcal/mol
  broken: C-C in CC(=O)c1nc2ccc(F)cc2[nH]1 105.2, C-Cl in CCl 83.6
  formed: C-C in CC(C)=O 84.2, C-Cl in Fc1ccc2nc(Cl)[nH]c2c1 98.6

C=CCC=CCC1CC1 + C → CC1CC1 + C=CCC=CC: ΔH 2.8 kcal/mol
  broken: C-C in C=CCC=CCC1CC1 83.8, C-H in C 104.7
  formed: C-C in CC1CC1 98.5, C-H in C=CCC=CC 87.2

CN(C)c1cccc2ccc(CN)cc12 + Cl → NCc1ccc2cccc(Cl)c2c1 + CNC: ΔH 5.6 kcal/mol
  broken: C-N in CN(C)c1cccc2ccc(CN)cc12 93.7, Cl-H in Cl 103.0
  formed: C-Cl in NCc1ccc2cccc(Cl)c2c1 97.3, N-H in CNC 93.8

O=C(Cl)Cc1ccncc1 + S → O=C(S)Cc1ccncc1 + Cl: ΔH -2.9 kcal/mol
  broken: C-Cl in O=C(Cl)Cc1ccncc1 83.7, S-H in S 90.9
  formed: C-S in O=C(S)Cc1ccncc1 74.5, Cl-H in Cl 103.0